## Geometry (calculated, gas phase, Å, at the energy minimum)

### O=CC[C@H](CCCl)OC(F)(F)F, C6H8ClF3O2

Rotational constants (GHz): 0.815, 0.528, 0.357

20
O=CC[C@H](CCCl)OC(F)(F)F
O -0.488 -2.542 1.256
H -0.646 -0.036 1.909
F 2.314 0.647 -1.374
C -0.076 -0.148 -0.138
H -1.227 1.305 0.918
C -1.206 -1.088 -0.511
C 1.143 0.583 -2.022
C 0.815 1.486 1.547
H -1.083 -1.440 -1.538
H -2.169 -0.572 -0.479
H 1.107 2.201 0.784
C -1.276 -2.303 0.373
F 1.146 1.498 -2.972
F 1.101 -0.627 -2.601
Cl 0.411 2.425 3.010
H 0.846 -0.714 -0.010
H 1.667 0.861 1.798
O 0.100 0.807 -1.219
H -2.105 -2.998 0.157
C -0.373 0.655 1.112

### CS[C@]1(S(N)(=O)=O)CCC[C@H]1[C@@H](C)CNO, C9H20N2O3S2

Rotational constants (GHz): 0.661, 0.328, 0.287

36
CS[C@]1(S(N)(=O)=O)CCC[C@H]1[C@@H](C)CNO
H 0.531 2.904 -1.942
O 2.147 -1.348 0.986
H 1.933 2.867 -3.019
C 0.202 -1.477 -1.388
H -2.750 -0.233 3.839
C 1.483 2.418 -2.136
H -1.641 1.019 -1.831
S 2.376 -0.381 -0.042
H -1.202 -2.138 3.312
H 0.552 0.490 1.779
H -1.776 -1.322 1.034
H -0.938 2.443 1.612
N -1.282 -1.160 3.062
H -1.931 -1.865 -1.253
H -0.111 -1.746 1.482
H -0.033 1.689 -0.288
C -1.507 0.278 -1.045
C -0.253 0.625 -0.215
O 2.865 0.924 0.271
H -1.369 1.388 2.952
H 0.699 -1.921 -2.251
H 2.156 2.524 -1.290
H -2.403 0.297 -0.427
H -1.450 -1.081 -2.746
H 0.285 -2.177 -0.559
H 3.267 -2.056 -1.197
H 3.568 -0.559 -1.917
C 0.849 -0.147 -0.981
C -1.330 1.458 1.867
C -0.421 0.368 1.301
O -2.700 -0.922 3.174
C -1.267 -1.112 -1.674
C -0.918 -1.036 1.651
S 1.262 0.679 -2.558
N 3.454 -1.074 -1.055
H -2.349 1.384 1.486

### COC(=O)c1cc(S(C)(=O)=O)ccn1, C8H9NO4S

Rotational constants (GHz): 1.454, 0.323, 0.281

23
COC(=O)c1cc(S(C)(=O)=O)ccn1
H -1.183 -3.215 1.713
H 0.503 -2.666 2.007
H 1.429 -0.505 0.215
C 0.903 2.094 0.059
C -0.039 0.980 -0.292
H -3.054 0.553 -1.411
C -0.450 -1.352 -0.449
H 0.173 -4.375 1.604
C -1.723 -1.063 -0.918
S 0.069 -3.039 -0.278
C -0.137 -3.344 1.449
H 1.531 4.366 1.167
C 0.422 -0.323 -0.130
N -1.259 1.286 -0.740
O 1.467 -3.097 -0.573
H 0.766 5.278 -0.166
H -2.403 -1.857 -1.188
O 1.991 1.891 0.542
H 2.224 4.287 -0.461
O -0.872 -3.851 -0.990
O 0.415 3.297 -0.219
C -2.074 0.278 -1.045
C 1.301 4.376 0.105

### C#C[C@H](c1ccccc1)C1CCC1, C13H14

Rotational constants (GHz): 1.250, 0.570, 0.445

27
C#C[C@H](c1ccccc1)C1CCC1
H -0.553 -4.055 0.617
C 0.027 -1.994 0.682
C -1.733 -0.419 1.118
C -0.441 1.340 -1.568
H 0.184 3.283 -2.552
C 0.773 0.815 -0.773
C -2.651 -1.462 1.193
C 1.882 0.209 1.327
C 1.528 2.106 -1.155
H -1.110 1.907 -0.918
H 1.074 -2.200 0.499
H 2.588 2.027 -1.385
C -2.231 -2.773 1.009
H -2.942 -3.586 1.072
H -2.062 0.601 1.268
C -0.888 -3.036 0.754
H 0.901 1.811 -3.231
C 2.972 -0.011 1.795
H -1.025 0.623 -2.140
H 0.151 1.356 1.194
C -0.388 -0.675 0.861
C 0.583 0.477 0.706
H -3.690 -1.248 1.400
H 1.384 2.873 -0.393
H 3.925 -0.203 2.221
C 0.529 2.279 -2.320
H 1.213 -0.046 -1.280

### Cc1ccc(C/N=C\[SiH3])cc1, C9H13NSi

Rotational constants (GHz): 2.393, 0.431, 0.391

24
Cc1ccc(C/N=C\[SiH3])cc1
H -4.073 1.243 -1.439
C 3.104 0.385 1.095
H 1.380 -2.144 0.980
H 4.995 1.405 -0.571
C -2.587 0.292 -0.211
H 4.481 -0.912 -0.962
H 1.958 -1.242 -0.422
C 0.022 -0.656 0.266
C -0.900 -0.556 1.309
H 3.551 1.028 1.856
H -4.699 -0.046 -0.414
Si 3.912 0.406 -0.621
H -2.885 -0.014 1.893
C -2.183 -0.089 1.072
C -0.371 -0.271 -1.010
H 2.940 0.789 -1.663
C 1.419 -1.151 0.529
H -1.950 0.491 -2.246
H 0.335 -0.331 -1.829
C -3.987 0.779 -0.458
H -4.285 1.510 0.292
C -1.663 0.195 -1.245
N 2.085 -0.278 1.487
H -0.599 -0.835 2.310